Computed forces (±0.9 kJ/mol/Å), one bond to hydrogen stretched or pressed. Atoms in the order of the SMILES, hydrogens last

molecule,bond,relaxed length (Å),length (Å),"force on H, away from its neighbour (kJ/mol/Å)",energy above the relaxed shape (kJ/mol)
O=C(CC(=O)C1CCC1)c1ccncc1,C3–H16,1.090,1.308,-383.7,51.3
N#Cc1ccc(CO/C=C/[N+](=O)[O-])cc1,C4–H16,1.080,0.993,381.3,15.2
OC/C=C\Br,C3–H9,1.085,0.998,364.2,14.3
C#C[C@H]1C=C[C@H](CCO)C=C1,C5–H15,1.083,0.953,637.6,36.7
COC(=O)/C=C/C=C/c1ccccc1,C1–H16,1.087,1.412,-436.9,96.5
C=CS(=O)(=O)CCC(C)(C)C,C11–H25,1.090,1.003,358.5,14.4
Cc1ccc([SiH2]CC(N)=O)cc1,C1–H13,1.092,1.200,-250.6,15.1